Calculated conformers of CO/C=C(\CC(C)=O)C1CC1 (isolated molecules, atoms numbered as in the SMILES, hydrogens last, ±0.4 kJ/mol):

conformer,shape,ΔE (kJ/mol)
1,C1-O2-C3-C4 -162°; C3-C4-C5-C6 -99°; C4-C5-C6-C7 86°; C3-C4-C9-C10 -101°,0.00
2,C1-O2-C3-C4 -163°; C3-C4-C5-C6 -103°; C4-C5-C6-C7 75°; C3-C4-C9-C10 24°,1.01
3,C1-O2-C3-C4 -179°; C3-C4-C5-C6 -110°; C4-C5-C6-C7 -174°; C3-C4-C9-C10 -34°,3.52
4,C1-O2-C3-C4 170°; C3-C4-C5-C6 -110°; C4-C5-C6-C7 -178°; C3-C4-C9-C10 -102°,3.65
5,C1-O2-C3-C4 -144°; C3-C4-C5-C6 72°; C4-C5-C6-C7 -171°; C3-C4-C9-C10 -102°,3.90